**Calculated conformers (isolated molecules, atoms numbered as in the SMILES, hydrogens last, machine-learned potential, ±0.1 kcal/mol)**

C#CN1CCC(CO)CC1

conformer: shape | energy above the lowest (kcal/mol)
1: C5-C6-C7-O8 62°; C6-C7-O8-H19 -178° | 0.00
2: C5-C6-C7-O8 178°; C6-C7-O8-H19 -67° | 0.25
3: C5-C6-C7-O8 -64°; C6-C7-O8-H19 70° | 0.73
4: C5-C6-C7-O8 59°; C6-C7-O8-H19 180° | 2.42
5: C5-C6-C7-O8 178°; C6-C7-O8-H19 -63° | 2.42

CS(=O)(=O)/C=C\c1ccc([N+](=O)[O-])cc1

1: C1-S2-C5-C6 53°; C5-C6-C7-C8 40°; C9-C10-N11-O12 -1° | 0.00
2: C1-S2-C5-C6 51°; C5-C6-C7-C8 41°; C9-C10-N11-O12 -179° | 0.01
3: C1-S2-C5-C6 152°; C5-C6-C7-C8 38°; C9-C10-N11-O12 180° | 0.47

FC(F)c1cccc(Cc2ccc(Cl)cc2)c1

1: F1-C2-C4-C5 156°; C7-C8-C9-C10 127°; C8-C9-C10-C11 -66° | 0.00
2: F1-C2-C4-C5 28°; C7-C8-C9-C10 117°; C8-C9-C10-C11 -69° | 0.01
3: F1-C2-C4-C5 -30°; C7-C8-C9-C10 68°; C8-C9-C10-C11 67° | 0.05
4: F1-C2-C4-C5 32°; C7-C8-C9-C10 61°; C8-C9-C10-C11 65° | 0.08
5: F1-C2-C4-C5 -161°; C7-C8-C9-C10 -47°; C8-C9-C10-C11 117° | 0.10

c1sc(CCN2CC[C@@H]3CCOCC[C@H]32)nc1CNC1CC1

1: S2-C3-C4-C5 -130°; C3-C4-C5-N6 71°; C4-C5-N6-C7 59°; N16-C17-C18-N19 69°; C17-C18-N19-C20 72° | 0.00
2: S2-C3-C4-C5 52°; C3-C4-C5-N6 -177°; C4-C5-N6-C7 -66°; N16-C17-C18-N19 70°; C17-C18-N19-C20 -73° | 0.69
3: S2-C3-C4-C5 52°; C3-C4-C5-N6 58°; C4-C5-N6-C7 -170°; N16-C17-C18-N19 62°; C17-C18-N19-C20 -82° | 1.00
4: S2-C3-C4-C5 -171°; C3-C4-C5-N6 -78°; C4-C5-N6-C7 -74°; N16-C17-C18-N19 -28°; C17-C18-N19-C20 -62° | 1.38
5: S2-C3-C4-C5 100°; C3-C4-C5-N6 176°; C4-C5-N6-C7 61°; N16-C17-C18-N19 58°; C17-C18-N19-C20 -174° | 1.54

CS[C@@H]1C[C@@H](SC)C(=O)O1

1: C1-S2-C3-C4 -175°; C4-C5-S6-C7 175° | 0.00
2: C1-S2-C3-C4 61°; C4-C5-S6-C7 175° | 0.96
3: C1-S2-C3-C4 174°; C4-C5-S6-C7 71° | 1.09
4: C1-S2-C3-C4 174°; C4-C5-S6-C7 -65° | 2.20
5: C1-S2-C3-C4 -174°; C4-C5-S6-C7 -74° | 2.70

CS[C@@H]1C[C@H](SC)C(=O)O1

1: C1-S2-C3-C4 -179°; C4-C5-S6-C7 177° | 0.00
2: C1-S2-C3-C4 -173°; C4-C5-S6-C7 172° | 0.32
3: C1-S2-C3-C4 -175°; C4-C5-S6-C7 -71° | 0.51
4: C1-S2-C3-C4 60°; C4-C5-S6-C7 173° | 0.90
5: C1-S2-C3-C4 59°; C4-C5-S6-C7 -71° | 1.40